Calculated geometry and vibrations (gas phase, Å, at the energy minimum):

C=C/C(N)=C(/C(N)(F)F)[C@]12CO[C@@]1(O)CC[C@@H](O)[C@H]2O[C@H](C)OC, C15H24F2N2O5

48
C=C/C(N)=C(/C(N)(F)F)[C@]12CO[C@@]1(O)CC[C@@H](O)[C@H]2O[C@H](C)OC C15H24F2N2O5
H -3.4194 2.0643 -0.7195
C 0.3810 1.1250 -0.1692
H -0.2427 2.5918 -2.0984
C -1.4805 -1.8274 -1.4787
N 1.2199 -2.8038 1.9330
C -1.8861 1.2712 0.5279
H 3.0753 3.0872 -0.2583
H -3.4341 0.2910 -0.5818
H -2.4921 -3.6791 -1.7895
H 4.2300 0.8348 -0.2708
C -2.2840 -2.6741 -2.1305
H -0.7781 -3.5372 1.2429
C 1.1123 2.3331 -0.7630
O -1.6487 2.4636 1.2471
C -2.0273 2.3663 2.6055
H -2.0118 -3.7192 0.0975
H 0.5497 0.1971 -2.7333
C 1.0386 -0.5184 -2.0776
C 0.6509 -1.5367 1.6904
C 2.6414 2.2122 -0.7394
H 3.8473 -1.5835 -0.4987
H -4.0165 1.2877 0.7576
C -0.8267 -2.0957 -0.1876
H 0.8289 -1.5426 -2.3793
H 0.7916 3.1869 -0.1596
H -1.7263 3.2930 3.0844
H 1.5355 -2.8609 2.8934
H -1.3288 -0.8397 -1.8871
H 2.0052 -2.9213 1.3055
H 0.4620 1.2142 0.9151
O -0.9921 1.2416 -0.5480
H -2.7503 -2.3771 -3.0580
H 3.0403 0.9715 1.0166
H 2.9653 2.2148 -1.7780
O 0.7190 2.5544 -2.1113
H -3.1079 2.2461 2.7184
C 2.4521 -0.2768 -0.5970
F 1.4983 -0.5130 2.0689
O 2.4610 -0.2860 -2.0198
H -1.6966 0.4194 1.1929
N -1.3934 -3.0949 0.5787
C 0.8933 -0.2700 -0.5580
C 0.2079 -1.3335 0.2623
C -3.2811 1.2237 -0.0423
H -1.5262 1.5254 3.0928
F -0.4009 -1.3937 2.5600
C 3.1622 0.9453 -0.0652
O 2.9830 -1.4770 -0.0908

Vibrational wavenumbers, cm⁻¹: 29, 38, 49, 61, 76, 82, 83, 94, 104, 121, 140, 159, 167, 198, 204, 221, 230, 234, 239, 265, 278, 286, 304, 310, 324, 346, 358, 364, 378, 396, 405, 418, 437, 447, 465, 494, 502, 511, 538, 553, 562, 589, 602, 625, 637, 651, 663, 682, 765, 780, 828, 861, 864, 883, 892, 907, 926, 937, 948, 964, 995, 1017, 1023, 1044, 1049, 1061, 1064, 1077, 1087, 1095, 1113, 1127, 1134, 1146, 1165, 1182, 1187, 1189, 1202, 1204, 1221, 1231, 1242, 1260, 1266, 1286, 1304, 1337, 1340, 1346, 1359, 1365, 1377, 1390, 1397, 1406, 1417, 1422, 1433, 1438, 1442, 1470, 1481, 1484, 1494, 1495, 1495, 1506, 1511, 1521, 1623, 1652, 1666, 1693, 3002, 3008, 3022, 3040, 3051, 3065, 3072, 3073, 3077, 3108, 3128, 3135, 3141, 3143, 3146, 3152, 3210, 3241, 3506, 3562, 3601, 3706, 3795, 3812
Zero-point energy: 1045.6 kJ/mol
Entropy at 298.15 K (vibrations below 60 cm^-1 counted as 60): 691.9 J/(mol K)
Rotational constants (GHz): 0.267, 0.261, 0.211

C=C[C@H](N)c1nc([C@H](N)OCC)co1, C9H15N3O2

29
C=C[C@H](N)c1nc([C@H](N)OCC)co1 C9H15N3O2
H -4.5131 0.9766 0.6097
H -3.4599 -0.5260 -1.0757
H 2.0483 -0.4585 4.5148
O -1.9566 0.8198 -1.4998
C -1.0896 -0.1433 -2.0966
H 2.9714 -1.6674 3.4655
N 0.9260 0.1140 -0.6121
H -1.7042 -0.9691 -2.4734
C 2.4259 -0.7363 3.5420
C -3.7807 1.3689 -0.0945
C -2.8778 0.2616 -0.5808
H 0.2774 1.1304 -2.8142
C -0.0507 -1.8852 -0.5043
H 2.8750 1.6142 0.4364
H -1.0229 0.9310 -3.7902
H 3.8379 0.5908 -0.3533
H -2.3451 -0.1979 0.2580
H 1.6802 0.9683 2.5663
H -0.6201 -2.7923 -0.5771
H -3.1957 2.1386 0.4046
C 1.5445 -0.6460 0.2284
H 3.3658 -1.1708 1.1569
N -0.3748 0.4490 -3.1820
O 1.0151 -1.8849 0.3553
C 2.7212 -0.2931 1.0952
N 3.4942 0.8230 0.5703
H -4.3084 1.8240 -0.9301
C -0.1142 -0.6768 -1.0979
C 2.2309 0.0376 2.4785

Vibrational wavenumbers, cm⁻¹: 21, 29, 53, 65, 81, 115, 124, 172, 190, 204, 240, 257, 284, 338, 346, 367, 385, 418, 476, 515, 550, 651, 692, 716, 770, 792, 818, 828, 853, 913, 937, 939, 945, 987, 1010, 1016, 1033, 1068, 1117, 1119, 1132, 1159, 1161, 1190, 1193, 1239, 1256, 1277, 1308, 1320, 1335, 1358, 1378, 1405, 1407, 1437, 1439, 1464, 1493, 1509, 1534, 1610, 1651, 1664, 1671, 1698, 2980, 3006, 3027, 3050, 3071, 3129, 3136, 3146, 3155, 3242, 3295, 3493, 3507, 3572, 3597
Zero-point energy: 640.8 kJ/mol
Entropy at 298.15 K (vibrations below 60 cm^-1 counted as 60): 520.0 J/(mol K)
Rotational constants (GHz): 1.067, 0.372, 0.336

C=C[C@H](NC(=O)[C@](O)(F)NO)c1ncn[nH]1, C7H10FN5O3

26
C=C[C@H](NC(=O)[C@](O)(F)NO)c1ncn[nH]1 C7H10FN5O3
F -0.8707 2.9104 2.0357
H -1.2516 -2.1460 1.4889
C 0.6511 -2.9020 1.9698
O -0.2111 2.5400 -1.3642
H -1.3802 3.6692 -0.2797
C 0.6247 1.3785 1.0060
N -0.4387 -2.3705 -2.8465
O 0.8581 3.7372 0.8862
O 1.8213 1.3019 1.2104
N -0.9909 2.7365 -0.1867
H -1.1336 0.5999 0.4880
N -0.0532 -2.4402 -1.5514
H 0.1927 -3.3211 -1.1353
N -0.5001 -0.3378 -1.8629
C -0.0880 -1.2300 -0.9778
H 1.7074 3.3240 1.1038
C -0.1786 -2.0601 1.3587
C -0.6967 -1.0871 -2.9852
H -0.4296 1.6280 -1.6259
H -1.0372 -0.6732 -3.9171
H 0.2809 -3.6873 2.6120
N -0.2156 0.3390 0.8207
C 0.2986 -0.9602 0.4514
C -0.0688 2.7517 0.9244
H 1.7236 -2.8113 1.8576
H 1.3862 -0.8895 0.5189

Vibrational wavenumbers, cm⁻¹: 29, 59, 69, 83, 93, 110, 157, 179, 222, 243, 254, 269, 330, 360, 370, 428, 452, 482, 491, 548, 596, 602, 637, 662, 671, 696, 720, 725, 784, 834, 903, 907, 939, 956, 966, 981, 1016, 1044, 1060, 1102, 1120, 1140, 1172, 1188, 1208, 1254, 1274, 1289, 1305, 1320, 1325, 1352, 1410, 1432, 1466, 1487, 1513, 1544, 1579, 1586, 1694, 1774, 3066, 3147, 3163, 3245, 3280, 3504, 3560, 3578, 3661, 3692
Zero-point energy: 516.5 kJ/mol
Entropy at 298.15 K (vibrations below 60 cm^-1 counted as 60): 512.1 J/(mol K)
Rotational constants (GHz): 0.828, 0.376, 0.290

C=C[C@H](NC(=O)[C@@](O)(F)NO)c1ncn[nH]1, C7H10FN5O3

26
C=C[C@H](NC(=O)[C@@](O)(F)NO)c1ncn[nH]1 C7H10FN5O3
O -3.7161 2.5782 1.4051
N -0.1936 -2.1452 -1.2565
H -3.5492 3.4773 1.6973
H -1.0054 -1.6202 -1.5439
H -3.0322 1.8773 -0.2900
F -0.9392 2.0102 2.0216
H 3.1262 1.4526 -1.6820
O -1.4910 0.3565 -1.0039
C 1.2328 -0.1841 -0.6122
N -2.6202 2.3219 0.5246
H 2.9919 -0.5199 0.6699
C 1.0308 -3.7419 -0.7522
H 1.0482 0.3067 -1.5694
N 0.3205 0.4257 0.3600
C 0.9512 -1.6523 -0.7580
C 3.4562 0.8999 -0.8125
O -2.4446 0.3712 1.8552
H -3.2096 0.8042 2.2579
H 1.3885 -4.7469 -0.6161
H 4.4718 1.0539 -0.4796
N -0.1642 -3.4940 -1.2551
N 1.7613 -2.6409 -0.4268
H 0.6784 0.7588 1.2393
C 2.6490 0.0514 -0.1829
C -1.7848 1.3385 1.1548
C -0.9569 0.6612 0.0553

Vibrational wavenumbers, cm⁻¹: 29, 35, 62, 63, 89, 110, 141, 174, 191, 242, 257, 268, 317, 353, 367, 376, 426, 448, 488, 508, 529, 531, 596, 643, 673, 726, 750, 769, 791, 842, 868, 902, 904, 961, 969, 984, 1009, 1014, 1052, 1074, 1105, 1127, 1168, 1176, 1210, 1248, 1254, 1282, 1304, 1322, 1343, 1367, 1375, 1427, 1430, 1466, 1503, 1510, 1574, 1588, 1701, 1735, 3065, 3150, 3185, 3246, 3275, 3510, 3607, 3631, 3740, 3832
Zero-point energy: 514.3 kJ/mol
Entropy at 298.15 K (vibrations below 60 cm^-1 counted as 60): 522.4 J/(mol K)
Rotational constants (GHz): 0.888, 0.315, 0.261

C=C[C@H](NC(F)F)[C@@H]1CCCC[C@H]1Cl, C10H16ClF2N

30
C=C[C@H](NC(F)F)[C@@H]1CCCC[C@H]1Cl C10H16ClF2N
H 0.2063 1.2101 3.2602
C 0.9984 1.6227 2.6391
C 0.9023 -1.3985 -2.1517
Cl 1.5282 1.2248 -1.9215
C -0.3262 1.0204 0.6939
H 1.6828 1.5167 0.7720
C -0.3315 -0.1024 -0.3732
N 0.9805 1.0733 1.3535
H -1.0092 -3.5158 -0.1994
C -0.7719 -2.5850 -0.7156
H -1.0990 0.1472 -1.1117
C -2.0081 2.8425 0.4538
C -0.6979 -1.4389 0.2852
H 0.0488 -1.6611 1.0541
H -1.6569 -1.3248 0.7944
H -2.3380 3.7900 0.0536
H -0.1299 2.8935 -0.4774
H 0.4577 -3.5039 -2.2405
H -1.5866 -2.3940 -1.4200
C 0.5338 -2.7205 -1.4863
H 1.3329 -3.0145 -0.8003
C 0.9863 -0.2959 -1.1116
H -2.6949 2.3124 1.1022
F 2.1998 1.3798 3.2143
H -1.0409 0.7095 1.4617
C -0.8063 2.3470 0.1675
H 1.8564 -1.4752 -2.6719
H 1.7721 -0.5210 -0.3921
H 0.1466 -1.1272 -2.8928
F 0.8646 2.9889 2.6607

Vibrational wavenumbers, cm⁻¹: 35, 41, 59, 75, 102, 113, 160, 199, 214, 247, 305, 322, 336, 355, 373, 422, 460, 478, 518, 540, 605, 672, 714, 753, 784, 818, 863, 885, 913, 938, 939, 969, 994, 1018, 1031, 1039, 1071, 1082, 1106, 1114, 1136, 1144, 1164, 1181, 1229, 1247, 1257, 1274, 1302, 1310, 1319, 1332, 1336, 1346, 1372, 1375, 1377, 1383, 1393, 1401, 1428, 1464, 1491, 1493, 1497, 1509, 1523, 1688, 3019, 3024, 3029, 3030, 3037, 3040, 3073, 3083, 3088, 3090, 3106, 3120, 3138, 3181, 3234, 3518
Zero-point energy: 666.6 kJ/mol
Entropy at 298.15 K (vibrations below 60 cm^-1 counted as 60): 504.3 J/(mol K)
Rotational constants (GHz): 0.788, 0.368, 0.353